Computed enthalpies of isomers (gas phase, 298.15 K, machine-learned potential, ±1.2 kJ/mol)

**C5H10N2OS**

{"isomer": "CSC/C=N/CC(N)=O", "enthalpy_above_the_lowest_of_these_kj_per_mol": 0}
{"isomer": "CSC/C=N\\CC(N)=O", "enthalpy_above_the_lowest_of_these_kj_per_mol": 12}

**C3H5ClO2S**

{"isomer": "O=C(O)C[C@H](S)Cl", "enthalpy_above_the_lowest_of_these_kj_per_mol": 0}
{"isomer": "O=C(O)[C@H](Cl)CS", "enthalpy_above_the_lowest_of_these_kj_per_mol": 1}
{"isomer": "C[S@](=O)CC(=O)Cl", "enthalpy_above_the_lowest_of_these_kj_per_mol": 121}
{"isomer": "C[S@](=O)C(=O)CCl", "enthalpy_above_the_lowest_of_these_kj_per_mol": 161}

**C14H21N3**

{"isomer": "CC[C@H](C)[N@]1C[C@@]1(/C=C/c1ccccn1)NC", "enthalpy_above_the_lowest_of_these_kj_per_mol": 0}
{"isomer": "CC[C@H](C)[N@]1C[C@]1(/C=C/c1ccccn1)NC", "enthalpy_above_the_lowest_of_these_kj_per_mol": 8}
{"isomer": "CC[C@H](C)[N@]1C[C@@]1(/C=C\\c1ccccn1)NC", "enthalpy_above_the_lowest_of_these_kj_per_mol": 15}
{"isomer": "CC[C@H](C)[N@]1C[C@]1(/C=C\\c1ccccn1)NC", "enthalpy_above_the_lowest_of_these_kj_per_mol": 21}

**C2H5N3S**

{"isomer": "C[C@H](S)N=[N+]=[N-]", "enthalpy_above_the_lowest_of_these_kj_per_mol": 0}
{"isomer": "[N-]=[N+]=NCCS", "enthalpy_above_the_lowest_of_these_kj_per_mol": 11}
{"isomer": "CSCN=[N+]=[N-]", "enthalpy_above_the_lowest_of_these_kj_per_mol": 18}
{"isomer": "SN1CCN=N1", "enthalpy_above_the_lowest_of_these_kj_per_mol": 40}